Computed vibrations (gas phase, harmonic)

CS(=O)(=O)[C@H]1[C@H]2CSN[C@@H]2C[C@H]1C(F)F, C8H13F2NO2S2:

Frequencies (harmonic, cm-1): 50, 68, 86, 95, 129, 164, 196, 199, 205, 226, 275, 282, 323, 342, 360, 381, 472, 489, 515, 549, 566, 584, 639, 676, 702, 721, 756, 798, 829, 886, 929, 943, 977, 984, 989, 1024, 1074, 1083, 1097, 1113, 1132, 1145, 1155, 1168, 1189, 1207, 1226, 1234, 1255, 1291, 1302, 1332, 1340, 1355, 1360, 1368, 1378, 1404, 1414, 1432, 1451, 1461, 1469, 1496, 1510, 2987, 3052, 3066, 3067, 3073, 3090, 3094, 3127, 3139, 3167, 3180, 3197, 3459
Zero-point energy: 577.5 kJ/mol
Entropy at 298.15 K (vibrations below 60 cm^-1 counted as 60): 501.9 J/(mol K)
Rotational constants (GHz): 0.740, 0.387, 0.289

NC(=O)N[C@H](B(O)O)C(=O)O, C3H7BN2O5:

Frequencies (harmonic, cm-1): 60, 77, 93, 100, 153, 193, 246, 271, 348, 352, 377, 431, 473, 496, 520, 569, 590, 624, 670, 709, 714, 782, 851, 872, 962, 1029, 1036, 1108, 1154, 1166, 1209, 1229, 1286, 1352, 1390, 1428, 1482, 1573, 1640, 1723, 1804, 3046, 3524, 3599, 3612, 3722, 3777, 3851
Zero-point energy: 348.5 kJ/mol
Entropy at 298.15 K (vibrations below 60 cm^-1 counted as 60): 439.2 J/(mol K)
Rotational constants (GHz): 1.523, 0.843, 0.609

C=CC[C@H]1C[C@H]1/C=C/C(F)F, C9H12F2:

Frequencies (harmonic, cm-1): 30, 47, 90, 95, 140, 148, 193, 260, 304, 350, 392, 423, 517, 524, 552, 600, 636, 780, 837, 848, 883, 925, 939, 956, 982, 993, 1011, 1026, 1063, 1076, 1078, 1096, 1138, 1158, 1169, 1204, 1238, 1260, 1275, 1328, 1330, 1348, 1370, 1383, 1434, 1453, 1455, 1485, 1505, 1693, 1729, 3022, 3049, 3098, 3140, 3147, 3148, 3156, 3159, 3168, 3179, 3234, 3244
Zero-point energy: 499.4 kJ/mol
Entropy at 298.15 K (vibrations below 60 cm^-1 counted as 60): 447.1 J/(mol K)
Rotational constants (GHz): 1.688, 0.543, 0.446

C=CC[C@H]1C[C@@H]1/C=C/C(F)F, C9H12F2:

Frequencies (harmonic, cm-1): 31, 57, 80, 91, 144, 154, 184, 274, 296, 318, 397, 424, 502, 518, 555, 592, 621, 791, 838, 871, 893, 941, 941, 959, 970, 988, 1026, 1041, 1064, 1078, 1082, 1101, 1124, 1157, 1173, 1215, 1225, 1249, 1281, 1325, 1328, 1341, 1365, 1371, 1428, 1456, 1460, 1478, 1508, 1692, 1729, 3013, 3046, 3097, 3128, 3141, 3147, 3151, 3157, 3165, 3180, 3233, 3242
Zero-point energy: 499.0 kJ/mol
Entropy at 298.15 K (vibrations below 60 cm^-1 counted as 60): 449.6 J/(mol K)
Rotational constants (GHz): 1.950, 0.462, 0.388

O=[N+]([O-])c1ccc([C@H]2CC[C@@H]2[SiH3])cc1, C10H13NO2Si:

Frequencies (harmonic, cm-1): 27, 44, 59, 88, 104, 135, 160, 204, 234, 279, 318, 348, 418, 462, 488, 523, 534, 600, 635, 642, 690, 704, 746, 770, 794, 850, 865, 869, 897, 933, 942, 950, 959, 962, 981, 990, 996, 998, 1034, 1079, 1085, 1123, 1134, 1192, 1201, 1223, 1237, 1253, 1265, 1268, 1301, 1318, 1344, 1384, 1387, 1452, 1489, 1508, 1536, 1583, 1648, 1654, 2238, 2246, 2248, 3038, 3051, 3059, 3062, 3118, 3130, 3184, 3185, 3233, 3234
Zero-point energy: 549.8 kJ/mol
Entropy at 298.15 K (vibrations below 60 cm^-1 counted as 60): 488.1 J/(mol K)
Rotational constants (GHz): 1.479, 0.264, 0.252

O=C(/C=C/[C@H](O)B(O)O)Cc1ccccc1, C11H13BO4:

Frequencies (harmonic, cm-1): 18, 27, 39, 47, 67, 100, 141, 159, 196, 219, 279, 297, 304, 315, 394, 411, 460, 465, 490, 516, 525, 560, 610, 628, 660, 667, 708, 720, 755, 775, 840, 860, 864, 905, 933, 967, 971, 992, 1008, 1011, 1018, 1025, 1051, 1061, 1100, 1140, 1157, 1165, 1174, 1202, 1221, 1268, 1289, 1296, 1302, 1324, 1341, 1348, 1369, 1427, 1469, 1483, 1490, 1533, 1632, 1652, 1687, 1726, 2986, 3062, 3117, 3167, 3177, 3179, 3185, 3187, 3196, 3208, 3813, 3832, 3857
Zero-point energy: 603.0 kJ/mol
Entropy at 298.15 K (vibrations below 60 cm^-1 counted as 60): 529.4 J/(mol K)
Rotational constants (GHz): 0.823, 0.269, 0.237